# Calculated reaction thermochemistry (isolated molecules, 298.15 K, machine-learned potential, ±3 kJ/mol)

reaction,ΔH (kJ/mol),ΔG (kJ/mol)
CC(=O)c1cc(S)n[nH]1 + CN (methylamine) -> CN=C(C)c1cc(S)n[nH]1 + O (water),-7.6,-3.5
CC(=O)c1cc(S)n[nH]1 + O (water) -> CC(O)(O)c1cc(S)n[nH]1,-8.9,40.9
CC(=O)c1cc(S)n[nH]1 + O[N+](=O)[O-] (nitric acid) -> CC(=O)c1[nH]nc(S)c1[N+](=O)[O-] + O (water),-99.6,-88.6
CC(=O)c1cc(S)n[nH]1 + C (methane) -> CC=O (acetaldehyde) + Cc1cc(S)n[nH]1,45.5,34.6
CC(=O)c1cc([N+](=O)[O-])[nH]n1 + CO (methanol) -> COC(C)(O)c1cc([N+](=O)[O-])[nH]n1,-30.2,26.2
CC(=O)c1cc([N+](=O)[O-])[nH]n1 + ClCl (chlorine) -> CC(=O)c1n[nH]c([N+](=O)[O-])c1Cl + Cl (hydrogen chloride),-86.1,-83.7
CC(=O)c1cc([N+](=O)[O-])[nH]n1 + [H][H] (hydrogen) -> CC(O)c1cc([N+](=O)[O-])[nH]n1,-53.5,-15.4
CC(=O)c1cc([N+](=O)[O-])[nH]n1 + C (methane) -> CC (ethane) + O=Cc1cc([N+](=O)[O-])[nH]n1,44.3,42.6
CC(C)(C)c1cc(-c2ccccc2)[nH]n1 + ClCl (chlorine) -> CC(C)(C)c1n[nH]c(-c2ccccc2)c1Cl + Cl (hydrogen chloride),-109.9,-106.7
CC(C)(C)c1cc(-c2ccccc2)[nH]n1 + O[N+](=O)[O-] (nitric acid) -> CC(C)(C)c1cc(-c2ccc([N+](=O)[O-])cc2)[nH]n1 + O (water),-126.3,-119.9
CC(C)(C)c1cc(-c2ccccc2)[nH]n1 + ClCl (chlorine) -> CC(C)(CCl)c1cc(-c2ccccc2)[nH]n1 + Cl (hydrogen chloride),-121.9,-118.8
CC(C)(C)c1cc(C(=O)O)[nH]n1 + ClCl (chlorine) -> CC(C)(C)c1n[nH]c(C(=O)O)c1Cl + Cl (hydrogen chloride),-101.2,-98.4
CC(C)(C)c1cc(C(=O)O)[nH]n1 + ClCl (chlorine) -> CC(C)(CCl)c1cc(C(=O)O)[nH]n1 + Cl (hydrogen chloride),-120.6,-117.7
CC(C)(C)c1cc(C(=O)O)[nH]n1 + CO (methanol) -> COC(=O)c1cc(C(C)(C)C)n[nH]1 + O (water),-21.5,-16.8
CC(C)(C)c1cc(C(=O)O)[nH]n1 + C (methane) -> CC (ethane) + CC(C)c1cc(C(=O)O)[nH]n1,20.9,14.2
CC(C)(C)c1cc(C(F)(F)F)n[nH]1 + O[N+](=O)[O-] (nitric acid) -> CC(C)(C)c1[nH]nc(C(F)(F)F)c1[N+](=O)[O-] + O (water),-92.0,-81.8
CC(C)(C)c1cc(C(F)(F)F)n[nH]1 + C (methane) -> CC(C)C (isobutane) + Cc1cc(C(F)(F)F)n[nH]1,18.3,6.8
CC(C)(C)c1cc(C(F)(F)F)n[nH]1 + ClCl (chlorine) -> CC(C)(C)c1[nH]nc(C(F)(F)F)c1Cl + Cl (hydrogen chloride),-103.0,-99.6
CC(C)(C)c1cc(C(N)=O)[nH]n1 + ClCl (chlorine) -> CC(C)(C)c1n[nH]c(C(N)=O)c1Cl + Cl (hydrogen chloride),-113.6,-107.3
CC(C)(C)c1cc(C(N)=O)[nH]n1 + C (methane) -> CC (ethane) + CC(C)c1cc(C(N)=O)[nH]n1,20.8,13.9
CC(C)(C)c1cc(C(N)=O)[nH]n1 + O (water) -> CC(C)(C)c1cc(C(=O)O)[nH]n1 + N (ammonia),7.4,11.7
CC(C)(C)c1cc(C(N)=O)[nH]n1 + O[N+](=O)[O-] (nitric acid) -> CC(C)(C)c1n[nH]c(C(N)=O)c1[N+](=O)[O-] + O (water),-108.3,-94.7